Geometry, computed (gas phase, Å, at the energy minimum):

COC(=O)c1ccc2cc(S)oc2c1, C10H8O3S:

22
C10H8O3S
C 0.205 0.038 1.370
O -0.179 -0.215 -3.344
H 2.112 -2.547 0.257
O -0.022 0.543 2.618
S 0.720 0.195 5.158
C 0.909 -1.234 -0.943
C 0.030 -0.137 -0.970
C -0.482 0.297 -2.294
C -1.841 1.790 -3.457
H -1.019 1.363 0.184
H 2.002 -1.968 3.289
H -2.530 2.591 -3.217
C -0.345 0.521 0.199
C 1.384 -1.220 2.826
H 1.159 -1.703 -1.883
C 1.082 -1.050 1.431
H -1.031 2.154 -4.084
C 1.439 -1.701 0.246
H -2.353 0.981 -3.972
H -0.610 0.212 5.312
O -1.329 1.335 -2.201
C 0.700 -0.246 3.477

Rotational constants (GHz): 1.799, 0.276, 0.240

COC(=O)c1ccc2cc(SC)oc2c1, C11H10O3S:

25
C11H10O3S
C 0.306 -0.733 -0.779
C 0.605 0.283 0.104
H 3.320 4.376 3.200
H 2.083 3.212 3.713
H -1.635 -3.429 -4.031
H -2.409 0.905 1.542
C -1.657 0.459 0.906
H 0.033 -4.052 -3.887
C 2.484 3.766 2.868
H 1.053 -1.180 -1.416
C -0.329 0.894 0.946
C -1.024 -1.151 -0.802
C 1.685 1.801 1.242
C -1.988 -0.560 0.031
H 1.720 4.407 2.435
O -2.605 -2.651 -1.770
O -0.473 -2.722 -2.463
S 3.148 2.645 1.630
H -1.248 -4.621 -2.781
C -0.865 -3.776 -3.347
O 1.843 0.838 0.285
H -3.001 -0.928 -0.033
C 0.402 1.889 1.684
H 0.025 2.565 2.428
C -1.473 -2.237 -1.707

Rotational constants (GHz): 1.746, 0.227, 0.201

COc1cc2ccc(C(C)(C)C)cc2o1, C13H16O2:

31
C13H16O2
C -1.324 2.327 -1.972
C 1.753 -2.389 1.117
H -1.970 4.038 -0.005
O 3.311 -3.230 -0.607
C 0.189 0.194 -0.855
C -0.901 0.343 1.290
C 0.927 -0.843 -0.317
H 3.035 -4.863 0.638
H -0.288 2.645 -2.101
C -3.101 1.572 -0.419
C 0.796 -1.316 0.987
H 4.257 -3.683 1.179
H -3.306 0.684 -1.018
H -1.631 0.816 1.933
H -0.292 -1.021 2.832
H -3.388 1.358 0.610
O 1.893 -1.552 -0.988
H -1.623 3.015 1.391
H 0.354 0.501 -1.876
C -1.366 3.200 0.348
C -0.147 -0.700 1.810
C -1.623 1.963 -0.520
C -0.754 0.808 -0.031
H -1.515 1.489 -2.643
H -1.966 3.153 -2.278
H 1.953 -3.005 1.974
H -0.316 3.489 0.305
C 2.357 -2.460 -0.096
H 4.591 -4.735 -0.219
H -3.730 2.386 -0.782
C 3.824 -4.185 0.313

Rotational constants (GHz): 1.806, 0.287, 0.262

COc1cc2ccc(C(F)(F)F)cc2o1, C10H7F3O2:

22
C10H7F3O2
C 0.208 1.348 -1.226
H -0.937 1.462 -3.032
H 2.015 1.483 1.295
C -0.750 0.904 -2.126
C 0.421 0.609 -0.062
C 2.436 0.009 3.603
F -3.052 0.291 -3.553
O 0.003 -1.133 1.337
C -2.481 -0.727 -2.898
H 2.065 1.016 3.793
C 1.283 0.725 1.086
F -3.464 -1.450 -2.349
O 1.411 -0.795 3.027
C -1.493 -0.255 -1.876
C -1.299 -1.012 -0.724
H 2.705 -0.472 4.535
H 3.299 0.052 2.939
H -1.871 -1.904 -0.522
C 0.972 -0.346 1.862
H 0.771 2.248 -1.427
C -0.339 -0.546 0.147
F -1.905 -1.506 -3.828

Rotational constants (GHz): 1.931, 0.274, 0.251

COc1cc2ccc(CN)cc2o1, C10H11NO2:

24
C10H11NO2
H 1.379 0.667 2.738
H 0.621 -0.712 4.701
C -0.447 -0.448 0.206
H -1.685 -1.222 -1.373
H -0.840 -1.276 -3.689
O -1.081 -0.709 3.521
H 2.505 1.189 -0.100
C -0.781 -0.689 -1.111
H 0.688 -0.533 -4.116
C -0.229 -0.384 -3.547
H -0.953 -0.588 5.526
H -0.286 0.822 4.665
C 0.710 0.221 0.614
H 1.953 0.786 -2.471
C 0.666 0.242 2.056
N -0.945 0.746 -4.147
C 1.592 0.676 -0.367
C 0.103 -0.225 -2.085
C -0.484 -0.403 2.376
H -1.806 0.904 -3.640
H -0.397 1.589 -4.030
O -1.184 -0.833 1.298
C -0.372 -0.264 4.671
C 1.274 0.445 -1.699

Rotational constants (GHz): 2.610, 0.392, 0.353

COc1cc2ccc(OC(C)=O)cc2o1, C11H10O4:

25
C11H10O4
H 0.309 1.314 2.775
O 0.368 -0.880 -1.903
C -3.308 -1.080 3.774
H -4.378 -0.926 3.709
C 1.304 -0.109 -2.509
H 2.564 1.583 -1.965
C -2.652 -0.548 2.536
C 0.318 0.853 1.799
C 2.482 0.336 -4.435
C -0.586 -0.881 0.343
C 1.133 0.688 -0.445
O 1.516 -0.469 -3.768
C 0.260 -0.389 -0.628
H 1.821 2.154 0.985
H -1.254 -1.710 0.167
C 1.161 1.319 0.797
H -2.904 -0.577 4.649
H 2.555 -0.055 -5.442
O -1.299 -0.680 2.635
H 2.155 1.376 -4.459
H -3.087 -2.141 3.873
O -3.210 -0.073 1.588
C -0.532 -0.224 1.563
H 3.447 0.264 -3.934
C 1.817 0.856 -1.705

Rotational constants (GHz): 1.955, 0.275, 0.252